Bond dissociation enthalpies of CC(CO)C(N)=O, calculated (isolated molecules, 298.15 K, machine-learned potential, ±0.4 kcal/mol):

bond	radicals formed	bond dissociation enthalpy (kcal/mol)
N-H	CC(CO)C([NH])=O + hydrogen atom ([H])	112.9
O-H	CC(C[O])C(N)=O + hydrogen atom ([H])	106.0
C-H	[CH2]C(CO)C(N)=O + hydrogen atom ([H])	101.1
C-N	CC([C]=O)CO + amino radical ([NH2])	99.7
C-O	[CH2]C(C)C(N)=O + hydroxyl radical ([OH])	97.2
C-H	CC([CH]O)C(N)=O + hydrogen atom ([H])	93.8
C-H	C[C](CO)C(N)=O + hydrogen atom ([H])	93.2
C-C	C[CH]CO + N[C]=O	88.3
C-C	methyl radical ([CH3]) + NC(=O)[CH]CO	85.0
C-C	C[CH]C(N)=O + [CH2]O	82.0